# Electron affinities of radicals (computed, isolated molecules, 298.15 K, from a machine-learned potential, ±0.4 kcal/mol)

radical,anion,electron affinity (kcal/mol)
[C]#CCC(C)=C=O,[C-]#CCC(C)=C=O,72.7
[C]#CCCC=C=O,[C-]#CCCC=C=O,72.3